Computed forces (kcal/mol/Å, ±0.2) and positions (Å), distorted molecules. Atoms in the order of the SMILES, hydrogens last

OC/N=C/Oc1ccccc1:

Energy above the relaxed shape: 5.2 kcal/mol

O1: force (7.7, 8.2, -22.3); at (-0.694, -3.680, -0.768)
C2: force (-10.9, 16.9, -8.1); at (-0.465, -2.661, -1.724)
N3: force (39.7, 16.3, 0.7); at (-0.087, -1.413, -1.075)
C4: force (-43.8, -39.0, -1.4); at (1.092, -0.945, -1.332)
O5: force (-2.2, 1.4, -2.5); at (1.611, 0.149, -0.779)
C6: force (-13.3, 32.5, -2.7); at (0.778, 0.811, 0.111)
C7: force (15.1, -14.3, 11.7); at (0.014, 1.913, -0.368)
C8: force (-12.8, -7.0, -10.3); at (-0.709, 2.662, 0.560)
C9: force (13.5, 14.2, 0.9); at (-0.745, 2.292, 1.909)
C10: force (-3.7, -21.1, -2.6); at (0.081, 1.266, 2.349)
C11: force (-20.9, 35.2, -12.9); at (0.819, 0.475, 1.453)
H12: force (-11.1, 4.7, 14.7); at (-1.251, -3.283, -0.114)
H13: force (5.2, -5.3, -4.9); at (0.310, -3.030, -2.383)
H14: force (13.2, -14.8, 14.9); at (-1.364, -2.390, -2.344)
H15: force (2.3, 1.7, 0.1); at (1.788, -1.417, -2.023)
H16: force (1.1, -5.6, 12.0); at (0.027, 2.186, -1.430)
H17: force (6.8, -4.5, 4.7); at (-1.334, 3.482, 0.197)
H18: force (2.1, -7.3, -4.6); at (-1.303, 2.902, 2.619)
H19: force (-2.2, 5.9, 4.4); at (0.106, 0.954, 3.381)
H20: force (14.2, -18.3, 8.1); at (1.398, -0.340, 1.779)

CC(=O)N[C@@H](CN)CF:

Energy above the relaxed shape: 64.8 kcal/mol

C1: force (51.7, 6.5, -285.1); at (-0.475, 3.004, 0.443)
C2: force (-26.3, 113.5, 33.6); at (-0.202, 1.645, -0.488)
O3: force (11.0, -2.5, -46.7); at (-0.020, 1.774, -1.662)
N4: force (29.6, -102.4, 37.1); at (-0.262, 0.534, 0.162)
C5: force (-21.4, 116.8, -30.6); at (0.209, -0.812, -0.522)
C6: force (-62.8, -148.5, -20.0); at (0.466, -1.701, 0.594)
N7: force (21.1, 33.9, -13.9); at (1.363, -1.265, 1.581)
C8: force (104.2, -68.5, -27.8); at (-0.994, -1.110, -1.476)
F9: force (-71.6, -12.7, 41.6); at (-1.982, -1.559, -0.759)
H10: force (43.0, 21.7, 10.2); at (0.473, 3.420, 0.361)
H11: force (-73.6, -53.7, 225.5); at (-0.693, 2.736, 1.279)
H12: force (-6.0, -15.7, 26.7); at (-1.074, 3.665, -0.222)
H13: force (-3.0, 3.5, -19.9); at (-0.143, 0.528, 1.182)
H14: force (-27.7, -2.4, 18.2); at (1.142, -0.596, -1.146)
H15: force (-19.4, 53.6, 31.9); at (0.835, -2.766, 0.026)
H16: force (43.2, 17.5, -15.0); at (-0.561, -2.029, 1.055)
H17: force (-1.4, -18.9, 18.6); at (1.566, -1.984, 2.226)
H18: force (15.8, 11.5, 9.1); at (2.213, -1.154, 1.051)
H19: force (-6.4, 23.2, 5.4); at (-0.641, -2.010, -2.083)
H20: force (-0.1, 23.7, 1.2); at (-1.273, -0.358, -2.176)